Calculated molecules in contact (gas phase, best geometry found, against the relaxed molecules far apart, from a machine-learned potential, ±0.004 eV)

pair	binding energy (eV)
CSC(C)=S with COC=O	0.214
C[C@@H](F)[N+](=O)[O-] with O=c1cccc[nH]1	0.449
OC=O with N#Cc1ccccc1	0.319
C=CC/C=C/Br with CF	0.137
Cl/C=C/Cl with Clc1ccccc1	0.190
O=COCCCl with Clc1ccccc1	0.216
CC(=O)C1=CC1 with C=C	0.127
SC1=CCC1 with c1ccncc1	0.191
NC=O with O=C=O	0.202
C/N=C/Br with C1CCOC1	0.226
C[C@@H](N)Br with CC#N	0.293
CB(C)CO with OC=O	0.321